**Reaction thermochemistry, calculated (isolated molecules, 298.15 K, ±3 to 6 kJ/mol)**

reaction	heat of reaction (kJ/mol)
Cc1ncc(OC(=O)c2ncnc(C(F)(F)F)c2[N+](=O)[O-])c([N+](=O)[O-])c1O + water (O) = Cc1ncc(OC(=O)c2ncnc(C(F)(F)F)c2[N+](=O)[O-])cc1O + nitric acid (O[N+](=O)[O-])	107
Cc1ncc(OC(=O)c2ncnc(C(F)(F)F)c2[N+](=O)[O-])c(Cl)c1O + hydrogen chloride (Cl) = Cc1ncc(OC(=O)c2ncnc(C(F)(F)F)c2[N+](=O)[O-])cc1O + chlorine (ClCl)	120
CS(=O)(=O)C1CC1(Br)[N+](=O)[O-] = CS(=O)(=O)C1C=C1[N+](=O)[O-] + hydrogen bromide (Br)	168
CS(=O)(=O)C1CC1(O)[N+](=O)[O-] = CS(=O)(=O)C1C=C1[N+](=O)[O-] + water (O)	180